## Calculated binding of pairs of molecules (gas phase, best geometry found, against the relaxed molecules far apart, ±0.004 eV)

{"pair": "O=C1C[C@@H]1[SiH3] with CF (fluoromethane)", "interaction_energy_ev": -0.182, "closest_contact": "O···H 2.59 Å"}
{"pair": "Nc1cnco1 with Clc1ccccc1 (chlorobenzene)", "interaction_energy_ev": -0.244, "closest_contact": "H···C 2.98 Å"}